Bonds broken and formed (calculated, gas phase, 298.15 K, bond dissociation enthalpies in kcal/mol, machine-learned potential, ±0.5 kcal/mol)

Cc1ccnc(N)c1 + O (water) → NO (hydroxylamine) + Cc1ccncc1; broken N-C in Cc1ccnc(N)c1 104.9, O-H in O (water) 118.6; formed N-O in NO (hydroxylamine) 63.6, C-H in Cc1ccncc1 107.2; ΔH 223.5 - 170.8 = 52.7 kcal/mol